**Bond dissociation enthalpies, computed (isolated molecules, 298.15 K, some bonds left out, ±1.9 kJ/mol)**

**CC#CC1COC1=O**

bond: radicals formed; bond dissociation enthalpy (kJ/mol)
C-C: [CH3] + [C]#CC1COC1=O; 532
C-C: [C]#CC + O=C1[CH]CO1; 512
C-H: [CH2]C#CC1COC1=O + [H]; 382
C-H: CC#C[C]1COC1=O + [H]; 362
C-H: CC#CC1[CH]OC1=O + [H]; 428

**N#CCC#CCC1CC1**

C-C: [C]#N + [CH2]C#CCC1CC1; 442
C-C: [CH2]C#N + [C]#CCC1CC1; 477
C-C: [C]#CCC#N + [CH2]C1CC1; 517
C-C: [CH2]C#CCC#N + [CH]1CC1; 368
C-H: N#C[CH]C#CCC1CC1 + [H]; 348
C-H: N#CCC#C[CH]C1CC1 + [H]; 362
C-H: N#CCC#CC[C]1CC1 + [H]; 448
C-H: N#CCC#CCC1[CH]C1 + [H]; 456

**Cn1ncnc1N**

C-N: [CH3] + NC1=NC=N[N]1; 328
C-N: Cn1[c]ncn1 + [NH2]; 470
C-H: [CH2]n1ncnc1N + [H]; 395
C-H: Cn1n[c]nc1N + [H]; 494
N-H: Cn1ncnc1[NH] + [H]; 371

**CNC(=O)C(N)CCl**

C-N: [CH3] + [NH]C(=O)C(N)CCl; 406
C-N: C[NH] + NC([C]=O)CCl; 421
C-C: CN[C]=O + N[CH]CCl; 335
C-N: CNC(=O)[CH]CCl + [NH2]; 354
C-C: CNC(=O)[CH]N + [CH2]Cl; 309
C-Cl: [CH2]C(N)C(=O)NC + [Cl]; 360
C-H: [CH2]NC(=O)C(N)CCl + [H]; 390
C-H: CNC(=O)[C](N)CCl + [H]; 360
N-H: CNC(=O)C([NH])CCl + [H]; 422
C-H: CNC(=O)C(N)[CH]Cl + [H]; 412